Computed forces (±0.009 eV/Å), one bond to hydrogen stretched or pressed. Atoms in the order of the SMILES, hydrogens last

molecule,bond,relaxed length (Å),length (Å),"force on H, away from its neighbour (eV/Å)",energy above the relaxed shape (eV)
C[C@H](Br)C(N)=O,C1–H7,1.089,1.001,3.774,0.152
COc1ccc(-c2ccc(-c3cccs3)o2)cc1,C12–H26,1.078,0.948,6.869,0.394
CC(=O)N/C=C/OC[N+](=O)[O-],N4–H15,1.004,0.884,8.249,0.433
O[C@H](/C=C/C1CCC1)c1cccs1,C12–H27,1.077,1.185,-2.890,0.174